Bonds broken and formed (computed, gas phase, 298.15 K, bond dissociation enthalpies in kJ/mol, ±2 kJ/mol)

CC(=O)CC1CNC1=O + hydrogen peroxide (OO) → methanol (CO) + O=C(O)CC1CNC1=O
Broken: C-C in CC(=O)CC1CNC1=O 358, O-O in hydrogen peroxide (OO) 210
Formed: C-O in methanol (CO) 384, C-O in O=C(O)CC1CNC1=O 460
ΔH = 568 - 844 = -276 kJ/mol